Computed geometry and vibrations (gas phase, Å, at the energy minimum)

O=C(/C=C\[C@H]1CO1)OC[SiH3], C6H10O3Si:

20
C6H10O3Si
O 0.26 0.86 0.03
C 0.02 0.01 -0.81
C 0.06 -1.45 -0.61
C 0.51 -2.05 0.50
C 1.05 -1.41 1.71
C 0.73 -2.00 3.02
O 2.00 -2.23 2.41
O -0.32 0.32 -2.06
C -0.34 1.73 -2.36
Si -1.33 2.80 -1.14
H -0.29 -2.04 -1.44
H 0.50 -3.13 0.53
H 1.29 -0.36 1.66
H 0.09 -2.87 3.06
H 0.74 -1.37 3.89
H -0.78 1.78 -3.35
H 0.69 2.09 -2.42
H -2.04 3.80 -1.97
H -0.48 3.53 -0.18
H -2.34 1.97 -0.45

Harmonic vibrations (cm^-1): 33, 50, 66, 95, 144, 208, 227, 253, 298, 321, 381, 474, 548, 577, 640, 719, 726, 766, 836, 841, 849, 875, 934, 939, 956, 962, 991, 1013, 1028, 1098, 1132, 1159, 1179, 1240, 1262, 1271, 1278, 1330, 1369, 1466, 1481, 1526, 1699, 1753, 2225, 2267, 2294, 3053, 3110, 3134, 3163, 3206, 3211, 3220
Zero-point energy: 4.084 eV
Entropy at 298.15 K (vibrations below 60 cm^-1 counted as 60): 441.3 J/(mol K)
Rotational constants (GHz): 2.865, 0.485, 0.438

O=C(/C=C/[C@H]1CO1)OCc1ccc(Cl)cc1, C12H11ClO3:

27
C12H11ClO3
O 0.77 -0.83 1.61
C -0.04 0.05 1.44
C 0.19 1.49 1.67
C 1.38 1.91 2.11
C 1.70 3.33 2.34
C 1.79 4.27 1.23
O 0.67 4.27 2.10
O -1.29 -0.16 1.00
C -1.62 -1.54 0.69
C -1.18 -1.90 -0.70
C -1.98 -1.57 -1.79
C -1.58 -1.87 -3.09
C -0.37 -2.51 -3.28
Cl 0.14 -2.89 -4.89
C 0.45 -2.86 -2.21
C 0.03 -2.55 -0.92
H -0.62 2.18 1.49
H 2.16 1.18 2.29
H 2.30 3.54 3.22
H 1.59 3.91 0.23
H 2.44 5.14 1.31
H -2.70 -1.58 0.78
H -1.16 -2.18 1.43
H -2.93 -1.06 -1.63
H -2.20 -1.61 -3.94
H 1.39 -3.36 -2.39
H 0.66 -2.79 -0.08

Harmonic vibrations (cm^-1): 19, 24, 43, 64, 96, 109, 139, 151, 201, 242, 252, 315, 323, 384, 406, 416, 435, 468, 561, 580, 642, 669, 727, 741, 749, 810, 822, 844, 865, 881, 886, 944, 966, 970, 987, 1003, 1007, 1034, 1039, 1075, 1100, 1119, 1126, 1166, 1175, 1192, 1198, 1244, 1275, 1284, 1309, 1317, 1337, 1348, 1410, 1430, 1441, 1497, 1525, 1532, 1624, 1648, 1712, 1772, 3089, 3114, 3142, 3150, 3176, 3180, 3200, 3213, 3215, 3216, 3216
Zero-point energy: 5.615 eV
Entropy at 298.15 K (vibrations below 60 cm^-1 counted as 60): 518.3 J/(mol K)
Rotational constants (GHz): 0.877, 0.175, 0.162